Calculated conformers (gas phase, atoms numbered as in the SMILES, hydrogens last, machine-learned potential, ±0.4 kJ/mol)

NC1Cc2nsnc2C1

| conformer | shape | ΔE (kJ/mol) |
| --- | --- | --- |
| 1 | H10-N1-C2-C3 -62° | 0.00 |
| 2 | H10-N1-C2-C3 -173° | 0.03 |

CP(C)CC(=O)O/N=C/C(F)(F)F

| conformer | shape | ΔE (kJ/mol) |
| --- | --- | --- |
| 1 | C1-P2-C4-C5 41°; P2-C4-C5-O6 79°; C4-C5-O7-N8 173°; C5-O7-N8-C9 177°; N8-C9-C10-F11 -120° | 0.00 |
| 2 | C1-P2-C4-C5 47°; P2-C4-C5-O6 82°; C4-C5-O7-N8 -4°; C5-O7-N8-C9 -179°; N8-C9-C10-F11 123° | 1.27 |
| 3 | C1-P2-C4-C5 -74°; P2-C4-C5-O6 98°; C4-C5-O7-N8 -5°; C5-O7-N8-C9 174°; N8-C9-C10-F11 0° | 4.26 |
| 4 | C1-P2-C4-C5 175°; P2-C4-C5-O6 -88°; C4-C5-O7-N8 -177°; C5-O7-N8-C9 175°; N8-C9-C10-F11 -3° | 4.82 |